**Calculated proton affinities of CS(=O)c1cccc(CCl)c1 (gas phase, 298.15 K, machine-learned potential, ±0.5 kcal/mol)**

ion formed: atom; proton affinity (kcal/mol)
- CS(=[OH+])c1cccc(CCl)c1: O; 214.1